**Geometry (calculated, isolated molecules, Å, at the energy minimum)**

42
C17H18N4O3
H 3.596 1.486 -1.866
C 3.866 -0.064 -0.322
H 2.391 -0.168 -2.786
C -3.654 3.057 -1.781
O 0.224 -2.545 -0.071
C 0.486 -1.507 -0.654
C 3.024 0.899 -1.152
H -4.089 3.992 -2.101
C -2.289 2.799 -2.019
O 2.070 -0.454 1.212
H 4.407 -0.498 4.259
H 2.743 0.121 4.356
C -1.745 -0.466 -0.644
H 4.388 0.400 0.512
C -5.877 0.004 0.215
H 1.586 -2.278 2.037
C -2.418 0.739 -1.029
H 3.756 0.518 2.952
N -7.004 0.159 0.436
H 4.590 -0.577 -0.958
C 2.814 -1.052 0.157
H -0.013 0.272 -1.456
C -4.485 -0.149 -0.076
C -2.445 -1.464 0.004
H -1.936 -2.368 0.291
H 1.149 -0.791 2.945
N -1.683 1.688 -1.663
C 3.519 -0.256 3.684
H -4.348 -2.085 0.789
C -3.812 -1.295 0.283
H -5.457 2.261 -0.940
C 1.910 -1.283 2.336
N 2.054 0.039 -1.858
H 3.227 -2.004 0.485
H 2.486 1.583 -0.496
N -0.402 -0.528 -0.965
O 3.094 -1.450 3.054
C -4.406 2.107 -1.143
H -1.678 3.538 -2.522
H 2.240 -2.073 -1.668
C 1.912 -1.207 -1.091
C -3.791 0.899 -0.745

Structure: COCO[C@@H]1CCN[C@@H]1C(=O)Nc1ccc(C#N)c2cccnc12

18
C8H7NO2
H -3.770 -1.506 0.618
C 3.096 -0.018 -1.621
H -1.400 -1.454 0.032
H 2.477 0.990 0.247
H -2.479 1.213 1.241
C 2.341 0.107 -0.364
N 0.211 2.622 1.034
C 0.050 1.524 0.701
C -0.137 0.170 0.280
C -2.541 0.188 0.899
H -4.597 -0.021 1.347
H 3.763 0.783 -1.908
O 0.879 -1.729 -0.683
H 2.664 -0.619 -2.411
C 1.020 -0.596 -0.284
O 3.472 -0.744 -0.464
C -1.346 -0.428 0.378
C -3.701 -0.482 0.959

Structure: C=C/C=C(\C#N)C(=O)[C@@H]1CO1

16
C5H8ClNO
C 0.087 0.695 -0.362
N -1.557 -2.233 -2.035
H 1.431 -1.516 -1.349
H -1.553 2.045 2.033
Cl 1.917 -0.465 1.284
H -0.372 -0.869 1.036
H 0.615 1.998 1.265
H -0.460 2.720 0.053
H 0.909 -2.669 -0.126
C -0.238 1.807 0.610
H -0.781 0.531 -1.006
H 0.926 0.992 -0.994
C 0.409 -0.619 0.323
O -1.368 1.386 1.363
C 0.624 -1.766 -0.661
C -0.590 -2.038 -1.433

Structure: N#CC[C@@H](Cl)CCO

22
C6H11N3OSi
H -2.174 -0.271 2.330
C 0.981 0.504 1.857
H 1.534 -1.714 -0.489
H 1.389 -0.038 2.711
H -1.294 -1.736 2.784
N -0.638 1.802 -2.573
H 2.061 0.652 -1.303
C -0.952 0.458 -0.525
C -1.631 -1.132 1.941
H 1.817 0.838 1.244
Si -0.193 -0.587 0.903
N 0.296 2.259 -3.402
C 0.707 -2.035 0.144
H 1.115 -2.677 0.927
O -2.165 0.636 -0.590
H -1.612 2.011 -2.718
C 1.243 1.101 -1.837
H -2.330 -1.724 1.352
H 0.033 -2.639 -0.465
C -0.108 1.068 -1.569
N 1.452 1.835 -2.960
H 0.470 1.389 2.238

Structure: C[Si](C)(C)C(=O)c1cnn[nH]1

35
C9H12ClF3N6O3S
H 2.518 2.157 2.787
C -0.136 0.653 2.380
H 0.409 2.032 3.786
C -0.881 -1.226 -2.250
H -1.855 0.725 -0.212
C 0.750 -0.333 1.591
C -2.174 1.473 0.508
N 1.088 -0.320 -2.987
H -2.724 -1.501 -4.289
C 0.733 -1.699 2.308
C 0.370 -0.650 -1.921
Cl 3.541 -0.633 1.405
N 0.940 -0.382 -0.669
S -0.771 2.067 1.398
O -1.246 2.984 2.399
N -1.779 -1.754 -4.549
O 0.228 2.504 0.463
N 0.307 -0.685 -4.016
N 0.158 -0.610 0.274
C 2.106 0.388 1.616
H -2.583 2.349 0.008
C 2.128 1.152 2.943
C -0.868 -1.224 -3.625
H -1.456 -1.926 -6.399
F 1.281 -2.645 1.552
F 1.382 -1.664 3.466
H 2.754 0.637 3.668
F -0.525 -2.082 2.563
H 2.100 1.070 0.773
H -1.630 -1.617 -1.587
H 0.582 -0.487 -4.961
O -1.549 -1.161 -5.826
N 0.733 1.154 3.404
H -2.895 1.071 1.214
H -1.033 0.185 2.787

Structure: CS(=O)(=O)[C@@H]1NC[C@@H](Cl)[C@@]1(/N=N/c1cc(NO)[nH]n1)C(F)(F)F